Computed conformers of NS(=O)(=O)[C@@]1(F)CC[C@@H](O)N[C@@]1(O)C#Cc1ccccc1 (isolated molecules, atoms numbered as in the SMILES, hydrogens last, machine-learned potential, ±0.1 kcal/mol)

conformer,shape,energy above the lowest (kcal/mol)
1,H22-N1-S2-O3 175°; N1-S2-C5-F6 36°; C8-C9-O10-H29 178°; N11-C12-O13-H31 56°; S2 on C5 axial; F6 on C5 equatorial; O10 on C9 equatorial; O13 on C12 axial; C14 on C12 equatorial; hydrogen bond N11-H···O4 2.21 Å,0.00
2,H22-N1-S2-O3 -19°; N1-S2-C5-F6 -43°; C8-C9-O10-H29 79°; N11-C12-O13-H31 -176°; S2 on C5 equatorial; F6 on C5 axial; O10 on C9 axial; O13 on C12 equatorial; C14 on C12 axial; hydrogen bond O13-H···O3 2.01 Å,0.96
3,H22-N1-S2-O3 121°; N1-S2-C5-F6 -54°; C8-C9-O10-H29 79°; N11-C12-O13-H31 -60°; S2 on C5 equatorial; F6 on C5 axial; O10 on C9 axial; O13 on C12 equatorial; C14 on C12 axial,2.83
4,H22-N1-S2-O3 18°; N1-S2-C5-F6 -162°; C8-C9-O10-H29 168°; N11-C12-O13-H31 -174°; S2 on C5 equatorial; F6 on C5 axial; O10 on C9 axial; O13 on C12 equatorial; C14 on C12 axial; hydrogen bond O13-H···O4 1.97 Å,3.09
5,H22-N1-S2-O3 -3°; N1-S2-C5-F6 -76°; C8-C9-O10-H29 176°; N11-C12-O13-H31 70°; S2 on C5 axial; F6 on C5 equatorial; O10 on C9 equatorial; O13 on C12 axial; C14 on C12 equatorial; hydrogen bond N11-H···O3 2.26 Å,4.63